Calculated conformers (gas phase, atoms numbered as in the SMILES, hydrogens last, ±0.1 kcal/mol)

**N#CC[C@@H](Cl)CC[SiH3]**

conformer: shape | energy above the lowest (kcal/mol)
1: C2-C3-C4-Cl5 174°; C3-C4-C6-C7 175°; C4-C6-C7-Si8 -180° | 0.00
2: C2-C3-C4-Cl5 180°; C3-C4-C6-C7 -55°; C4-C6-C7-Si8 -174° | 0.21
3: C2-C3-C4-Cl5 -67°; C3-C4-C6-C7 174°; C4-C6-C7-Si8 -178° | 0.77
4: C2-C3-C4-Cl5 -70°; C3-C4-C6-C7 60°; C4-C6-C7-Si8 172° | 0.77
5: C2-C3-C4-Cl5 64°; C3-C4-C6-C7 177°; C4-C6-C7-Si8 -176° | 1.03

**N#CC[C@@H](Cl)CCc1ccc(C(F)(F)F)cc1**

1: C2-C3-C4-Cl5 176°; C3-C4-C6-C7 177°; C4-C6-C7-C8 -58°; C6-C7-C8-C9 106°; C10-C11-C12-F13 -32° | 0.00
2: C2-C3-C4-Cl5 -68°; C3-C4-C6-C7 174°; C4-C6-C7-C8 -59°; C6-C7-C8-C9 102°; C10-C11-C12-F13 31° | 0.51
3: C2-C3-C4-Cl5 -68°; C3-C4-C6-C7 175°; C4-C6-C7-C8 -59°; C6-C7-C8-C9 102°; C10-C11-C12-F13 -148° | 0.53
4: C2-C3-C4-Cl5 174°; C3-C4-C6-C7 174°; C4-C6-C7-C8 -180°; C6-C7-C8-C9 88°; C10-C11-C12-F13 151° | 0.99
5: C2-C3-C4-Cl5 178°; C3-C4-C6-C7 -71°; C4-C6-C7-C8 62°; C6-C7-C8-C9 61°; C10-C11-C12-F13 -88° | 1.09

**N#CC[C@@H](Cl)CCc1ccc(Cl)cc1**

1: C2-C3-C4-Cl5 175°; C3-C4-C6-C7 177°; C4-C6-C7-C8 -58°; C6-C7-C8-C9 107° | 0.00
2: C2-C3-C4-Cl5 -68°; C3-C4-C6-C7 174°; C4-C6-C7-C8 -58°; C6-C7-C8-C9 -76° | 0.52
3: C2-C3-C4-Cl5 177°; C3-C4-C6-C7 -71°; C4-C6-C7-C8 61°; C6-C7-C8-C9 -117° | 1.04
4: C2-C3-C4-Cl5 174°; C3-C4-C6-C7 174°; C4-C6-C7-C8 -180°; C6-C7-C8-C9 88° | 1.05
5: C2-C3-C4-Cl5 -177°; C3-C4-C6-C7 -54°; C4-C6-C7-C8 -177°; C6-C7-C8-C9 91° | 1.25

**N#CCC[C@@H](Cl)CC#N**

1: C2-C3-C4-C5 60°; C3-C4-C5-Cl6 64°; C4-C5-C7-C8 -54° | 0.00
2: C2-C3-C4-C5 59°; C3-C4-C5-Cl6 62°; C4-C5-C7-C8 61° | 0.09
3: C2-C3-C4-C5 180°; C3-C4-C5-Cl6 64°; C4-C5-C7-C8 64° | 0.83
4: C2-C3-C4-C5 -68°; C3-C4-C5-Cl6 -55°; C4-C5-C7-C8 60° | 1.39
5: C2-C3-C4-C5 175°; C3-C4-C5-Cl6 -65°; C4-C5-C7-C8 56° | 1.53

**N#CCC[C@@H](Cl)c1ccc(F)cc1**

1: C2-C3-C4-C5 -56°; C3-C4-C5-Cl6 -180°; C4-C5-C7-C8 111° | 0.00
2: C2-C3-C4-C5 61°; C3-C4-C5-Cl6 62°; C4-C5-C7-C8 114° | 0.21
3: C2-C3-C4-C5 177°; C3-C4-C5-Cl6 62°; C4-C5-C7-C8 115° | 1.14
4: C2-C3-C4-C5 -180°; C3-C4-C5-Cl6 176°; C4-C5-C7-C8 -60° | 1.41
5: C2-C3-C4-C5 77°; C3-C4-C5-Cl6 173°; C4-C5-C7-C8 115° | 2.23

**N#CCC[C@@H](O)Cl**

1: C2-C3-C4-C5 60°; C3-C4-C5-O6 61°; C4-C5-O6-H13 -175° | 0.00
2: C2-C3-C4-C5 179°; C3-C4-C5-O6 -56°; C4-C5-O6-H13 -178° | 0.30
3: C2-C3-C4-C5 179°; C3-C4-C5-O6 60°; C4-C5-O6-H13 -179° | 1.01
4: C2-C3-C4-C5 -176°; C3-C4-C5-O6 177°; C4-C5-O6-H13 -179° | 1.11
5: C2-C3-C4-C5 80°; C3-C4-C5-O6 -55°; C4-C5-O6-H13 -178° | 2.12